# Calculated reaction enthalpies from bond strengths (isolated molecules, 298.15 K, bond dissociation enthalpies in kcal/mol, from a machine-learned potential, ±0.6 kcal/mol)

CCc1cc(S)cc(C(F)(F)F)c1 + ammonia, N → NC(F)(F)F + CCc1cccc(S)c1
Broken: C-C in CCc1cc(S)cc(C(F)(F)F)c1 110.2, N-H in ammonia, N 107.2
Formed: C-N in NC(F)(F)F 104.3, C-H in CCc1cccc(S)c1 112.4
ΔH = 217.4 - 216.7 = 0.7 kcal/mol

COC(=O)C(N)C(=O)NCCN + water, O → NCCNC(=O)C(N)O + methyl formate, COC=O
Broken: C-C in COC(=O)C(N)C(=O)NCCN 75.7, O-H in water, O 118.6
Formed: C-O in NCCNC(=O)C(N)O 86.2, C-H in methyl formate, COC=O 99.4
ΔH = 194.3 - 185.6 = 8.7 kcal/mol

[N-]=[N+]=Nc1ccc(C2CC2)o1 + water, O → hydroxycyclopropane, OC1CC1 + 2-azidofuran, [N-]=[N+]=Nc1ccco1
Broken: C-C in [N-]=[N+]=Nc1ccc(C2CC2)o1 122.8, O-H in water, O 118.6
Formed: C-O in hydroxycyclopropane, OC1CC1 102.7, C-H in 2-azidofuran, [N-]=[N+]=Nc1ccco1 120.8
ΔH = 241.4 - 223.5 = 17.9 kcal/mol